Calculated forces (±9 meV/Å), one bond to hydrogen stretched or pressed. Atoms in the order of the SMILES, hydrogens last

molecule,bond,relaxed length (Å),length (Å),"force on H, away from its neighbour (meV/Å)",energy above the relaxed shape (meV)
O=C(CCC(=O)[N+](=O)[O-])c1ccc([N+](=O)[O-])cc1,C4–H22,1.087,1.195,-2708,162
C=CO[C@@H](/C=C/c1cccs1)[C@H]1CO1,C5–H19,1.084,1.301,-4151,552